Geometry and vibrations (computed, gas phase, Å, at the energy minimum):

**CC#CCC(=O)C[C@H](O)OC(C)=O, C9H12O4**

Harmonic vibrations (cm^-1): 11, 12, 30, 52, 67, 76, 89, 132, 175, 194, 205, 244, 313, 338, 368, 406, 420, 472, 512, 550, 568, 619, 631, 696, 762, 842, 855, 920, 966, 1020, 1048, 1057, 1059, 1074, 1077, 1113, 1163, 1170, 1205, 1252, 1293, 1300, 1318, 1387, 1400, 1421, 1425, 1451, 1466, 1480, 1487, 1492, 1492, 1493, 1780, 1782, 2322, 3036, 3050, 3057, 3067, 3097, 3114, 3118, 3125, 3127, 3143, 3184, 3783
Zero-point energy: 523.1 kJ/mol
Entropy at 298.15 K (vibrations below 60 cm^-1 counted as 60): 524.6 J/(mol K)
Rotational constants (GHz): 1.042, 0.429, 0.373

25
CC#CCC(=O)C[C@H](O)OC(C)=O C9H12O4
H -0.97 -2.09 2.60
C 0.45 -3.07 -0.10
C 0.72 -3.78 -1.35
O 0.56 0.56 2.39
C -1.31 0.16 0.95
H -2.20 2.84 -0.50
H 1.93 3.60 -2.08
C 0.38 2.71 -0.94
H -2.23 0.12 1.52
H -1.40 -0.54 0.13
H 1.74 -4.17 -1.36
H 0.77 -1.86 2.87
O -0.23 3.73 -0.71
H 0.61 -3.12 -2.20
H 0.04 -4.62 -1.47
O -2.29 1.91 -0.27
H 1.43 1.98 -2.63
C -1.14 1.56 0.41
H 2.41 2.14 -1.18
C 1.62 2.61 -1.76
O -0.00 1.51 -0.47
C 0.23 -2.49 0.93
C -0.18 -0.24 1.87
H -0.91 2.28 1.20
C -0.04 -1.74 2.15

**CC(=O)[C@H](O)CC(=O)CCC#N, C8H11NO3**

Harmonic vibrations (cm^-1): 23, 60, 66, 78, 100, 125, 142, 158, 218, 254, 320, 363, 375, 401, 437, 495, 524, 534, 576, 621, 697, 769, 802, 862, 923, 961, 981, 990, 1025, 1057, 1076, 1116, 1155, 1188, 1223, 1234, 1265, 1305, 1317, 1340, 1375, 1396, 1414, 1448, 1464, 1475, 1478, 1484, 1492, 1766, 1774, 2300, 2989, 3045, 3050, 3070, 3082, 3088, 3126, 3128, 3129, 3165, 3676
Zero-point energy: 481.9 kJ/mol
Entropy at 298.15 K (vibrations below 60 cm^-1 counted as 60): 481.9 J/(mol K)
Rotational constants (GHz): 2.002, 0.429, 0.413

23
CC(=O)[C@H](O)CC(=O)CCC#N C8H11NO3
H -1.97 1.89 -0.83
C 1.72 -0.49 -0.76
O 0.51 -0.45 1.29
H 0.46 1.79 -1.05
C -2.31 1.15 1.91
H 1.55 -2.53 -0.08
H -1.40 0.95 2.47
H 2.84 -1.64 0.69
H 1.19 -0.64 -1.70
C -0.00 1.33 -0.18
O -1.44 0.06 -1.61
C 2.33 -1.80 -0.26
H -2.06 -0.64 -1.35
H -3.17 0.83 2.48
H -2.36 2.23 1.72
C -1.45 0.97 -0.54
O -2.81 -0.68 0.46
C 3.29 -2.34 -1.22
H 2.50 0.25 -0.95
H 0.02 2.04 0.65
N 4.05 -2.74 -2.00
C -2.24 0.38 0.63
C 0.74 0.08 0.23

**CC(=O)[C@H](O)CC(=O)CCl, C6H9ClO3**

Harmonic vibrations (cm^-1): 26, 61, 88, 97, 144, 146, 150, 244, 323, 378, 413, 445, 496, 507, 570, 637, 722, 749, 778, 854, 907, 953, 990, 1016, 1052, 1112, 1160, 1204, 1228, 1252, 1263, 1287, 1341, 1383, 1395, 1448, 1471, 1477, 1486, 1492, 1769, 1775, 2988, 3051, 3078, 3093, 3128, 3136, 3165, 3180, 3676
Zero-point energy: 387.5 kJ/mol
Entropy at 298.15 K (vibrations below 60 cm^-1 counted as 60): 442.4 J/(mol K)
Rotational constants (GHz): 2.313, 0.596, 0.562

19
CC(=O)[C@H](O)CC(=O)CCl C6H9ClO3
C -0.63 1.08 -2.39
C -0.56 0.86 0.19
O 0.75 -2.38 0.53
O 1.33 0.50 -1.20
H 0.02 1.46 0.89
H 1.11 -0.04 2.68
C 1.59 -0.62 1.89
H 2.25 -1.37 2.32
C -0.73 -0.56 0.72
H -1.46 0.38 -2.46
H 0.02 1.02 -3.26
O -1.48 -1.30 -0.21
C 0.58 -1.28 1.00
H -1.26 -0.51 1.68
H -1.55 1.31 0.09
Cl -1.32 2.73 -2.32
H 2.18 0.07 1.28
C 0.16 0.81 -1.13
H -1.00 -2.14 -0.31